## Proton affinities, computed (gas phase, 298.15 K, ±0.5 kcal/mol)

### CC(C)(CC(=O)O)c1ccccc1

ion formed: atom, proton affinity (kcal/mol)
CC(C)(CC(O)=[OH+])c1ccccc1: O, 205.1

### NNC(O)c1cnns1

NNC(O)c1c[nH+]ns1: N, 216.2
NNC(O)c1cn[nH+]s1: N, 210.9
N[NH2+]C(O)c1cnns1: N, 204.4
[NH3+]NC(O)c1cnns1: N, 204.3

### CS(=O)(=O)CC(=O)CS

CS(=O)(=O)CC(=[OH+])CS: O, 196.8
CS(=O)(=[OH+])CC(=O)CS: O, 196.2
CS(=O)(=O)CC(=O)C[SH2+]: S, 191.6

### CC(=O)CSC(=O)CCC#N

CC(=[OH+])CSC(=O)CCC#N: O, 207.5
CC(=O)CSC(=[OH+])CCC#N: O, 203.8
CC(=O)CSC(=O)CCC#[NH+]: N, 197.2
CC(=O)C[SH+]C(=O)CCC#N: S, 190.9

### N#CCCC(O)(O)Cc1ccccc1

N#CCCC(O)([OH2+])Cc1ccccc1: O, 201.3
[NH+]#CCCC(O)(O)Cc1ccccc1: N, 197.0

### C=C(C)COC(=O)C=CSC

C=C(C)COC(=[OH+])C=CSC: O, 210.4
C=C(C)COC(=O)C=C[SH+]C: S, 190.8
C=C(C)C[OH+]C(=O)C=CSC: O, 189.8

### CS(=O)(=O)c1ccc(N)cc1

CS(=O)(=[OH+])c1ccc(N)cc1: O, 205.0
CS(=O)(=O)c1ccc([NH3+])cc1: N, 200.7

### COC(=O)c1ccnc(C(C)C)n1

COC(=O)c1ccnc(C(C)C)[nH+]1: N, 224.1
COC(=O)c1cc[nH+]c(C(C)C)n1: N, 218.9
COC(=[OH+])c1ccnc(C(C)C)n1: O, 207.2

### ClC1CNC(Cl)C(Cl)C1

ClC1C[NH2+]C(Cl)C(Cl)C1: N, 207.1

### CC(=O)c1c(N)nn(B(O)O)c1C=O

CC(=O)c1c(N)[nH+]n(B(O)O)c1C=O: N, 216.9
CC(=[OH+])c1c(N)nn(B(O)O)c1C=O: O, 210.5
CC(=O)c1c([NH3+])nn(B(O)O)c1C=O: N, 210.3
CC(=O)c1c(N)nn(B(O)O)c1C=[OH+]: O, 199.0

### FC(F)(F)c1ncccc1Br

FC(F)(F)c1[nH+]cccc1Br: N, 210.1